# Conformers, computed (gas phase, atoms numbered as in the SMILES, hydrogens last, ±0.1 kcal/mol)

## CN1CS[C@H]2NC[C@H]3[C@H](C(=O)O)CCC[C@@]3([P@](C)CC(=O)O)C[C@H]21

conformer	shape	energy above the lowest (kcal/mol)
1	C8-C9-C10-O11 -64°; C9-C10-O12-H36 -179°; C15-C16-P17-C18 61°; C16-P17-C19-C20 -163°; P17-C19-C20-O21 103°; C7 on C8 equatorial; C10 on C9 equatorial; P17 on C16 equatorial; C23 on C16 axial	0.00
2	C8-C9-C10-O11 -61°; C9-C10-O12-H36 -180°; C15-C16-P17-C18 38°; C16-P17-C19-C20 50°; P17-C19-C20-O21 -100°; C7 on C8 equatorial; C10 on C9 equatorial; P17 on C16 equatorial; C23 on C16 axial	1.52
3	C8-C9-C10-O11 112°; C9-C10-O12-H36 179°; C15-C16-P17-C18 62°; C16-P17-C19-C20 -179°; P17-C19-C20-O21 -85°	3.33
4	C8-C9-C10-O11 6°; C9-C10-O12-H36 -178°; C15-C16-P17-C18 69°; C16-P17-C19-C20 74°; P17-C19-C20-O21 56°	3.69
5	C8-C9-C10-O11 113°; C9-C10-O12-H36 179°; C15-C16-P17-C18 -168°; C16-P17-C19-C20 -174°; P17-C19-C20-O21 -83°	5.78

## CN1CS[C@H]2NC[C@H]3[C@H](C(=O)O)CCC[C@@]3([P@](C)CC(=O)O)C[C@@H]21

conformer	shape	energy above the lowest (kcal/mol)
1	C8-C9-C10-O11 -30°; C9-C10-O12-H36 176°; C15-C16-P17-C18 -180°; C16-P17-C19-C20 -172°; P17-C19-C20-O21 -83°	0.00
2	C8-C9-C10-O11 -30°; C9-C10-O12-H36 177°; C15-C16-P17-C18 175°; C16-P17-C19-C20 58°; P17-C19-C20-O21 61°	0.80
3	C8-C9-C10-O11 -32°; C9-C10-O12-H36 177°; C15-C16-P17-C18 56°; C16-P17-C19-C20 -165°; P17-C19-C20-O21 102°	2.55
4	C8-C9-C10-O11 -34°; C9-C10-O12-H36 176°; C15-C16-P17-C18 -76°; C16-P17-C19-C20 -86°; P17-C19-C20-O21 -57°	3.66
5	C8-C9-C10-O11 -24°; C9-C10-O12-H36 177°; C15-C16-P17-C18 57°; C16-P17-C19-C20 87°; P17-C19-C20-O21 -84°	3.88